## Conformers of CC(C)(C)CSc1nnn(C#N)n1, computed (gas phase, atoms numbered as in the SMILES, hydrogens last, machine-learned potential, ±0.1 kcal/mol)

conformer	shape	relative energy (kcal/mol)
1	C1-C2-C5-S6 59°; C2-C5-S6-C7 96°; C5-S6-C7-N8 -176°	0.00
2	C1-C2-C5-S6 -61°; C2-C5-S6-C7 93°; C5-S6-C7-N8 14°	0.09
3	C1-C2-C5-S6 61°; C2-C5-S6-C7 -180°; C5-S6-C7-N8 180°	0.32
4	C1-C2-C5-S6 61°; C2-C5-S6-C7 -180°; C5-S6-C7-N8 0°	0.86